# Tautomers, calculated (isolated molecules, 298.15 K, ±1.5 to 4 kJ/mol)

tautomer A                           tautomer B                        ΔH (A to B) (kJ/mol)  ΔG (A to B) (kJ/mol)  B at equilibrium (%)
OCC=C1NC=CN=C1OCN1CCC2CCCC3CCOC32C1  OCCc1nccnc1OCN1CCC2CCCC3CCOC32C1  -81.6                 -83.8                 >99
OCC=C1N=NC=CN1                       OCCc1nccnn1                       -99.1                 -97.6                 >99
OCC=C1N=CC=NN1                       OCCc1nccnn1                       -65.2                 -63.6                 >99
OCC=C1NC=CS1                         OCCc1nccs1                        -89.8                 -87.9                 >99
OCC=C1NC=NN1                         OCCc1ncn[nH]1                     -115.4                -112.8                >99
OCCc1nnc[nH]1                        OCCc1ncn[nH]1                     -23.1                 -22.8                 >99
OCC=C1N=CNN1                         OCCc1ncn[nH]1                     -146.2                -145.5                >99
OCCc1nc[nH]n1                        OCCc1ncn[nH]1                     -2.1                  -2.1                  70